Calculated bond dissociation enthalpies (gas phase, 298.15 K, some bonds left out, ±0.5 kcal/mol)

**CS(=O)(=O)CCCCS(C)(=O)=O**

bond,radicals formed,bond dissociation enthalpy (kcal/mol)
C-H,[CH2]S(=O)(=O)CCCCS(C)(=O)=O + [H],104.6
C-H,CS(=O)(=O)[CH]CCCS(C)(=O)=O + [H],100.3
C-H,CS(=O)(=O)C[CH]CCS(C)(=O)=O + [H],95.7
C-C,[CH2]S(C)(=O)=O + [CH2]CCS(C)(=O)=O,95.5
C-C,[CH2]CS(C)(=O)=O + [CH2]CS(C)(=O)=O,90.2
C-S,C[S](=O)=O + [CH2]CCCS(C)(=O)=O,74.9
C-S,[CH3] + CS(=O)(=O)CCCC[S](=O)=O,72.2

**O=Cc1ccc(Cc2ccccc2)cc1**

bond,radicals formed,bond dissociation enthalpy (kcal/mol)
C-H,O=Cc1[c]cc(Cc2ccccc2)cc1 + [H],113.2
C-H,O=Cc1ccc(Cc2cc[c]cc2)cc1 + [H],113.0
C-H,O=Cc1c[c]c(Cc2ccccc2)cc1 + [H],113.0
C-H,O=Cc1ccc(Cc2[c]cccc2)cc1 + [H],112.7
C-H,O=Cc1ccc(Cc2c[c]ccc2)cc1 + [H],112.6
C-C,[CH]=O + [c]1ccc(Cc2ccccc2)cc1,99.7
C-C,O=Cc1cc[c]cc1 + [CH2]c1ccccc1,91.1
C-H,O=[C]c1ccc(Cc2ccccc2)cc1 + [H],90.9
C-C,[CH2]c1ccc(C=O)cc1 + [c]1ccccc1,89.6
C-H,O=Cc1ccc([CH]c2ccccc2)cc1 + [H],82.4

**OCCC=CCS**

bond,radicals formed,bond dissociation enthalpy (kcal/mol)
C-H,OCCC=[C]CS + [H],109.2
C-H,OCC[C]=CCS + [H],108.3
O-H,[O]CCC=CCS + [H],105.8
C-C,[CH2]CO + [CH]=CCS,102.4
C-O,[OH] + [CH2]CC=CCS,95.6
C-C,[CH]=CCCO + [CH2]S,95.3
C-H,O[CH]CC=CCS + [H],95.2
S-H,OCCC=CC[S] + [H],87.4
C-H,OC[CH]C=CCS + [H],87.3
C-H,OCCC=C[CH]S + [H],84.2
C-C,[CH2]O + [CH2]C=CCS,72.6
C-S,[CH2]C=CCCO + [SH],60.7

**COC(O)(CCl)C[N+](=O)[O-]**

bond,radicals formed,bond dissociation enthalpy (kcal/mol)
O-H,COC([O])(CCl)C[N+](=O)[O-] + [H],111.4
C-H,COC(O)([CH][N+](=O)[O-])CCl + [H],101.4
C-H,[CH2]OC(O)(CCl)C[N+](=O)[O-] + [H],97.9
C-H,COC(O)([CH]Cl)C[N+](=O)[O-] + [H],97.9
C-O,CO[C](CCl)C[N+](=O)[O-] + [OH],97.4
C-O,[CH3] + [O]C(O)(CCl)C[N+](=O)[O-],89.1
C-O,C[O] + O=[N+]([O-])C[C](O)CCl,87.4
C-C,CO[C](O)CCl + [CH2][N+](=O)[O-],86.3
C-C,CO[C](O)C[N+](=O)[O-] + [CH2]Cl,85.0
C-Cl,[CH2]C(O)(C[N+](=O)[O-])OC + [Cl],84.2
C-N,[CH2]C(O)(CCl)OC + O=[N+][O-],61.5

**N#CCOC(=O)C(N)Cc1ccccc1**

bond,radicals formed,bond dissociation enthalpy (kcal/mol)
C-C,[C]#N + [CH2]OC(=O)C(N)Cc1ccccc1,115.1
C-H,N#CCOC(=O)C(N)Cc1[c]cccc1 + [H],112.9
C-H,N#CCOC(=O)C(N)Cc1cc[c]cc1 + [H],112.8
C-H,N#CCOC(=O)C(N)Cc1c[c]ccc1 + [H],112.0
C-C,[CH2]C(N)C(=O)OCC#N + [c]1ccccc1,104.7
N-H,N#CCOC(=O)C([NH])Cc1ccccc1 + [H],102.1
C-O,N#CC[O] + NC([C]=O)Cc1ccccc1,99.8
C-H,N#C[CH]OC(=O)C(N)Cc1ccccc1 + [H],91.7
C-H,N#CCOC(=O)C(N)[CH]c1ccccc1 + [H],91.3
C-C,N#CCO[C]=O + N[CH]Cc1ccccc1,88.9
C-N,N#CCOC(=O)[CH]Cc1ccccc1 + [NH2],81.7
C-H,N#CCOC(=O)[C](N)Cc1ccccc1 + [H],78.9

**SC1CCN=N1**

bond,radicals formed,bond dissociation enthalpy (kcal/mol)
C-H,SC1[CH]CN=N1 + [H],97.4
S-H,[S]C1CCN=N1 + [H],87.9
C-H,SC1C[CH]N=N1 + [H],85.6
C-H,S[C]1CCN=N1 + [H],79.1
C-S,[SH] + [CH]1CCN=N1,59.8